Calculated conformers (gas phase, atoms numbered as in the SMILES, hydrogens last, from a machine-learned potential, ±0.004 eV):

CCC(=O)/C=C\CC=O:

conformer  shape                                                                      relative energy (eV)
1          C1-C2-C3-O4 0°; C2-C3-C5-C6 176°; C5-C6-C7-C8 -174°; C6-C7-C8-O9 0°        0.000
2          C1-C2-C3-O4 0°; C2-C3-C5-C6 164°; C5-C6-C7-C8 84°; C6-C7-C8-O9 120°        0.021
3          C1-C2-C3-O4 1°; C2-C3-C5-C6 -176°; C5-C6-C7-C8 -71°; C6-C7-C8-O9 -17°      0.040
4          C1-C2-C3-O4 -110°; C2-C3-C5-C6 -160°; C5-C6-C7-C8 -86°; C6-C7-C8-O9 -119°  0.066

Brc1ccc(Cc2ccccc2)cc1:

conformer  shape                               relative energy (eV)
1          C4-C5-C6-C7 115°; C5-C6-C7-C8 -50°  0.000
2          C4-C5-C6-C7 180°; C5-C6-C7-C8 89°   0.006
3          C4-C5-C6-C7 89°; C5-C6-C7-C8 0°     0.013

C[S@@](=O)CC(=O)C[C@H](O)c1ccc(F)cc1:

conformer  shape                                                                                                                     relative energy (eV)
1          C1-S2-C4-C5 -51°; S2-C4-C5-O6 103°; C4-C5-C7-C8 155°; C5-C7-C8-O9 63°; C7-C8-O9-H25 -52°; hydrogen bond O9-H···O6 2.01 Å  0.000
2          C1-S2-C4-C5 -64°; S2-C4-C5-O6 70°; C4-C5-C7-C8 75°; C5-C7-C8-O9 -68°; C7-C8-O9-H25 93°; hydrogen bond O9-H···O3 1.79 Å    0.004
3          C1-S2-C4-C5 -54°; S2-C4-C5-O6 99°; C4-C5-C7-C8 166°; C5-C7-C8-O9 62°; C7-C8-O9-H25 -61°; hydrogen bond O9-H···O6 2.08 Å   0.012
4          C1-S2-C4-C5 -53°; S2-C4-C5-O6 107°; C4-C5-C7-C8 -48°; C5-C7-C8-O9 69°; C7-C8-O9-H25 28°; hydrogen bond O9-H···O3 1.89 Å   0.020

CN(C=O)c1c(C#C[C@@H]2NCCC[C@@H]2C#N)ccc2ccccc12:

conformer  shape                                                                                                      relative energy (eV)
1          C1-N2-C3-O4 5°; C1-N2-C5-C6 104°; C8 on C9 equatorial; C15 on C14 axial; hydrogen bond N10-H···O4 2.26 Å   0.000
2          C1-N2-C3-O4 -7°; C1-N2-C5-C6 -96°; C8 on C9 equatorial; C15 on C14 axial; hydrogen bond N10-H···O4 2.16 Å  0.008
3          C1-N2-C3-O4 -7°; C1-N2-C5-C6 -101°; C8 on C9 equatorial; C15 on C14 axial                                  0.114

CN(C=O)c1c(C#C[C@@H]2NCCC[C@H]2C#N)ccc2ccccc12:

conformer  shape                                                                 relative energy (eV)
1          C1-N2-C3-O4 -6°; C1-N2-C5-C6 -98°; C8 on C9 axial; C15 on C14 axial   0.000
2          C1-N2-C3-O4 -6°; C1-N2-C5-C6 -100°; C8 on C9 axial; C15 on C14 axial  0.003
3          C1-N2-C3-O4 6°; C1-N2-C5-C6 98°; C8 on C9 axial; C15 on C14 axial     0.005
4          C1-N2-C3-O4 -173°; C1-N2-C5-C6 95°; C8 on C9 axial; C15 on C14 axial  0.134
5          C1-N2-C3-O4 -2°; C1-N2-C5-C6 -68°; C8 on C9 axial; C15 on C14 axial   0.139

CC(C)(C)c1ncccc1C(=O)c1ccccc1:

conformer  shape                                                        relative energy (eV)
1          C1-C2-C5-N6 140°; C9-C10-C11-O12 110°; C10-C11-C13-C14 -13°  0.000
2          C1-C2-C5-N6 20°; C9-C10-C11-O12 107°; C10-C11-C13-C14 -12°   0.000
3          C1-C2-C5-N6 64°; C9-C10-C11-O12 85°; C10-C11-C13-C14 -2°     0.027